# Computed heats of reaction (gas phase, 298.15 K, machine-learned potential, ±0.5 kcal/mol)

reaction: type; heat of reaction (kcal/mol); Gibbs energy of reaction (kcal/mol)
CPC + ClCl ⇌ CPCCl + Cl: chlorination of a saturated carbon; -26.9; -26.4
CPC(=O)O + ClCl ⇌ O=C(O)PCCl + Cl: chlorination of a saturated carbon; -24.7; -24.1
CPC(=O)O + CN ⇌ CNC(=O)PC + O: condensation of the acid with methylamine; -6.9; -6.6
CPC(=O)O + CO ⇌ COC(=O)PC + O: esterification with methanol; -5.1; -4.0
CPC(C)C + ClCl ⇌ CPC(C)(C)Cl + Cl: chlorination of a saturated carbon; -32.2; -31.1
CPC(C)C + C ⇌ CC + CCPC: exchange of groups with methane; 3.7; 2.6
CPC(C)C + ClCl ⇌ CPC(C)CCl + Cl: chlorination of a saturated carbon; -28.6; -28.3